Computed heats of reaction (gas phase, 298.15 K, from a machine-learned potential, ±0.7 kcal/mol):

reaction                                                        type                                                heat of reaction (kcal/mol)  ΔG (kcal/mol)
CCc1cc(C(C)=O)on1 + ClCl -> CC(=O)c1cc(CCCl)no1 + Cl            chlorination of a saturated carbon                  -27.8                        -26.9
CCc1cc(C(C)=O)on1 + NO -> CCc1cc(C(C)=NO)on1 + O                oxime formation                                     -11.7                        -9.6
CCc1cc(C(C)=O)on1 + C -> CC=O + CCc1cc(C)on1                    exchange of groups with methane                     6.5                          4.3
CCc1cc(C(C)=O)on1 + C#N -> CCc1cc(C(C)(O)C#N)on1                addition of hydrogen cyanide to the carbonyl group  -6.9                         4.7
CCc1cc(C(N)=O)on1 + ClCl -> CC(Cl)c1cc(C(N)=O)on1 + Cl          chlorination of a saturated carbon                  -28.3                        -27.6
CCc1cc(C(N)=O)on1 + ClCl -> CCc1noc(C(N)=O)c1Cl + Cl            chlorination of the aromatic ring                   -24.0                        -23.4
CCc1cc(C(N)=O)on1 + O -> CCc1cc(C(=O)O)on1 + N                  hydrolysis of the C(=O)-N bond                      4.8                          5.1
CCc1cc(C(N)=O)on1 + C -> CCc1cc(C)on1 + NC=O                    exchange of groups with methane                     5.8                          3.3
CCc1cc(CC)on1 + ClCl -> CCc1cc(CCCl)on1 + Cl                    chlorination of a saturated carbon                  -27.6                        -27.2
CCc1cc(CC)on1 + ClCl -> CCc1noc(CC)c1Cl + Cl                    chlorination of the aromatic ring                   -26.4                        -25.8
CCc1cc(CC)on1 + O[N+](=O)[O-] -> CCc1noc(CC)c1[N+](=O)[O-] + O  nitration of the aromatic ring with nitric acid     -27.3                        -25.2
CCc1cc(CC)on1 + C -> CC + CCc1cc(C)on1                          exchange of groups with methane                     2.5                          1.5